**Conformers, computed (isolated molecules, atoms numbered as in the SMILES, hydrogens last, from a machine-learned potential, ±0.1 kcal/mol)**

**CC(C)(C)CC(=O)c1cccnc1**

conformer: shape | energy above the lowest (kcal/mol)
1: C1-C2-C5-C6 61°; C2-C5-C6-O7 1°; C5-C6-C8-C9 -180° | 0.00
2: C1-C2-C5-C6 58°; C2-C5-C6-O7 82°; C5-C6-C8-C9 177° | 0.14
3: C1-C2-C5-C6 -61°; C2-C5-C6-O7 0°; C5-C6-C8-C9 0° | 0.75
4: C1-C2-C5-C6 -63°; C2-C5-C6-O7 84°; C5-C6-C8-C9 -13° | 0.96
5: C1-C2-C5-C6 -63°; C2-C5-C6-O7 80°; C5-C6-C8-C9 1° | 1.00

**CO[C@@H]1C[C@@H](CCO)[C@@](C)([Si](C)(C)C)S1**

1: C1-O2-C3-C4 -176°; C4-C5-C6-C7 -73°; C5-C6-C7-O8 71°; C6-C7-O8-H27 179°; C5-C9-Si11-C12 168° | 0.00
2: C1-O2-C3-C4 -176°; C4-C5-C6-C7 -65°; C5-C6-C7-O8 74°; C6-C7-O8-H27 67°; C5-C9-Si11-C12 168° | 0.39
3: C1-O2-C3-C4 -83°; C4-C5-C6-C7 -65°; C5-C6-C7-O8 -57°; C6-C7-O8-H27 -62°; C5-C9-Si11-C12 167° | 2.86
4: C1-O2-C3-C4 -177°; C4-C5-C6-C7 33°; C5-C6-C7-O8 171°; C6-C7-O8-H27 57°; C5-C9-Si11-C12 174° | 2.87
5: C1-O2-C3-C4 56°; C4-C5-C6-C7 -170°; C5-C6-C7-O8 172°; C6-C7-O8-H27 175°; C5-C9-Si11-C12 51° | 3.69

**CO[C@@H]1C[C@@H](CCO)[C@](C)([Si](C)(C)C)S1**

1: C1-O2-C3-C4 -177°; C4-C5-C6-C7 -71°; C5-C6-C7-O8 -177°; C6-C7-O8-H27 -178°; C5-C9-Si11-C12 -176° | 0.00
2: C1-O2-C3-C4 -177°; C4-C5-C6-C7 -73°; C5-C6-C7-O8 -63°; C6-C7-O8-H27 -67°; C5-C9-Si11-C12 64° | 0.01
3: C1-O2-C3-C4 -177°; C4-C5-C6-C7 -69°; C5-C6-C7-O8 -179°; C6-C7-O8-H27 61°; C5-C9-Si11-C12 -56° | 0.06
4: C1-O2-C3-C4 -176°; C4-C5-C6-C7 -77°; C5-C6-C7-O8 69°; C6-C7-O8-H27 180°; C5-C9-Si11-C12 -172° | 0.26
5: C1-O2-C3-C4 56°; C4-C5-C6-C7 -68°; C5-C6-C7-O8 -58°; C6-C7-O8-H27 -176°; C5-C9-Si11-C12 -51° | 2.03